**Calculated conformers (gas phase, atoms numbered as in the SMILES, hydrogens last, ±0.4 kJ/mol)**

CP(C)/C=N\Cc1ccc([N+](=O)[O-])cc1

conformer	shape	energy above the lowest (kJ/mol)
1	C1-P2-C4-N5 -75°; C4-N5-C6-C7 109°; N5-C6-C7-C8 23°; C9-C10-N11-O12 -179°	0.00
2	C1-P2-C4-N5 75°; C4-N5-C6-C7 145°; N5-C6-C7-C8 31°; C9-C10-N11-O12 180°	0.79
3	C1-P2-C4-N5 160°; C4-N5-C6-C7 89°; N5-C6-C7-C8 46°; C9-C10-N11-O12 0°	0.80
4	C1-P2-C4-N5 71°; C4-N5-C6-C7 144°; N5-C6-C7-C8 135°; C9-C10-N11-O12 179°	3.37

CN(C)CC(=O)/C=C(\O)[S@@](C)=O

conformer	shape	energy above the lowest (kJ/mol)
1	C1-N2-C4-C5 -71°; N2-C4-C5-O6 152°; C4-C5-C7-C8 -177°; C7-C8-O9-H22 0°; C7-C8-S10-C11 -118°; hydrogen bond O9-H···O6 1.65 Å	0.00
2	C1-N2-C4-C5 -62°; N2-C4-C5-O6 129°; C4-C5-C7-C8 9°; C7-C8-O9-H22 14°; C7-C8-S10-C11 -114°; hydrogen bond O9-H···N2 1.57 Å	1.56
3	C1-N2-C4-C5 66°; N2-C4-C5-O6 -2°; C4-C5-C7-C8 -180°; C7-C8-O9-H22 0°; C7-C8-S10-C11 -118°; hydrogen bond O9-H···O6 1.66 Å	5.79
4	C1-N2-C4-C5 167°; N2-C4-C5-O6 -2°; C4-C5-C7-C8 -180°; C7-C8-O9-H22 0°; C7-C8-S10-C11 -117°; hydrogen bond O9-H···O6 1.67 Å	6.18
5	C1-N2-C4-C5 63°; N2-C4-C5-O6 80°; C4-C5-C7-C8 177°; C7-C8-O9-H22 0°; C7-C8-S10-C11 -119°; hydrogen bond O9-H···O6 1.64 Å	8.85